Calculated geometry of CP(C)[C@H](CC#N)N=O, C5H9N2OP (gas phase, Å, at the energy minimum)

Rotational constants (GHz): 2.593, 0.830, 0.786

18
C5H9N2OP
C 2.17 1.09 -0.07
P 0.49 0.93 -0.78
C -0.48 1.87 0.47
C 0.08 -0.84 -0.29
C -1.31 -1.22 -0.77
C -1.60 -2.64 -0.55
N -1.80 -3.76 -0.39
N 0.28 -0.96 1.17
O -0.74 -1.02 1.81
H 2.51 2.11 -0.24
H 2.21 0.87 0.99
H 2.85 0.43 -0.60
H -0.26 2.92 0.32
H -0.26 1.59 1.49
H -1.55 1.73 0.29
H 0.86 -1.45 -0.75
H -2.07 -0.63 -0.26
H -1.39 -1.01 -1.84